**Geometry, computed (gas phase, Å, at the energy minimum)**

30
C10H15FO2S2
H 2.343 0.809 0.474
H -3.888 3.476 0.113
F -1.150 -0.811 -1.958
C 2.453 0.092 -0.342
O -1.961 2.297 1.364
H -3.713 3.452 -1.665
H -0.284 -1.999 0.006
C 1.949 0.708 -1.636
H 1.674 -4.007 0.647
H 1.987 -4.018 2.389
O -2.732 1.966 -0.723
C -3.206 3.318 -0.717
H -2.377 -0.508 0.221
H -0.757 -0.815 2.109
S 2.400 -1.875 1.504
H 1.917 -1.913 -0.827
C -2.088 1.597 0.393
C -0.450 -0.241 1.241
C 0.200 -1.022 0.079
C -1.551 0.202 0.261
C -0.586 -0.123 -0.902
H 2.542 1.578 -1.912
H 1.998 -0.006 -2.459
H 3.516 -0.140 -0.438
H -2.367 4.004 -0.629
H 0.478 -3.326 1.781
C 1.704 -1.196 -0.027
C 1.538 -3.454 1.575
H 0.147 0.611 1.558
S 0.264 1.345 -1.481

Structure: COC(=O)[C@@H]1C[C@@H]2[C@H](SC)CCS[C@@]21F